# Calculated proton affinities (isolated molecules, 298.15 K, machine-learned potential, ±1.8 kJ/mol)

## NCC(Br)CF

ion formed: atom; proton affinity (kJ/mol)
- [NH3+]CC(Br)CF: N; 909.1

## NCC(CCF)[N+](=O)[O-]

- [NH3+]CC(CCF)[N+](=O)[O-]: N; 912.5

## NCC(CCl)C(=O)O

- [NH3+]CC(CCl)C(=O)O: N; 932.5

## NCC(CN)CN

- NCC(CN)C[NH3+]: N; 1008.5

## NCC(Cl)C[SiH3]

- [NH3+]CC(Cl)C[SiH3]: N; 905.2

## NCC(N)CCC(=O)O

- NCC([NH3+])CCC(=O)O: N; 983.4
- NC(C[NH3+])CCC(=O)O: N; 966.4

## NCC(N)CN

- NCC(N)C[NH3+]: N; 991.6
- NCC([NH3+])CN: N; 988.2

## NCC(O)CC=O

- [NH3+]CC(O)CC=O: N; 949.5

## NCCCc1ccco1

- [NH3+]CCCc1ccco1: N; 950.4

## C#CC(C)CO

- C#CC(C)C[OH2+]: O; 794.4

## C#CCC(C)CO

- C#CCC(C)C[OH2+]: O; 828.2

## C#CCC(CO)CO

- C#CCC(CO)C[OH2+]: O; 866.5